## Calculated effects of one substituent (isolated molecules, 298.15 K, ±0.02 eV)

### Bond dissociation enthalpy

substituent: molecule, product, bond dissociation enthalpy (eV)
aminomethyl: CC(C)COC(=O)C(N)CN, CC(C)C[O] + NCC(N)[C]=O, 4.295
tert-butyl: CC(C)COC(=O)C(N)C(C)(C)C, CC(C)C[O] + CC(C)(C)C(N)[C]=O, 4.306
amino: CC(C)COC(=O)C(N)N, CC(C)C[O] + NC(N)[C]=O, 4.308
methyl: CC(C)COC(=O)C(C)N, CC(C)C[O] + CC(N)[C]=O, 4.308
H: CC(C)COC(=O)CN, CC(C)C[O] + NC[C]=O, 4.310
methoxy: COC(N)C(=O)OCC(C)C, COC(N)[C]=O + CC(C)C[O], 4.311
isopropyl: CC(C)COC(=O)C(N)C(C)C, CC(C)C[O] + CC(C)C(N)[C]=O, 4.312
dimethylamino: CC(C)COC(=O)C(N)N(C)C, CC(C)C[O] + CN(C)C(N)[C]=O, 4.312
vinyl: C=CC(N)C(=O)OCC(C)C, C=CC(N)[C]=O + CC(C)C[O], 4.313
ethyl: CCC(N)C(=O)OCC(C)C, CCC(N)[C]=O + CC(C)C[O], 4.322
cyclopropyl: CC(C)COC(=O)C(N)C1CC1, CC(C)C[O] + NC([C]=O)C1CC1, 4.330
benzyl: CC(C)COC(=O)C(N)Cc1ccccc1, CC(C)C[O] + NC([C]=O)Cc1ccccc1, 4.341
methoxycarbonyl: COC(=O)C(N)C(=O)OCC(C)C, COC(=O)C(N)[C]=O + CC(C)C[O], 4.342
ethynyl: C#CC(N)C(=O)OCC(C)C, C#CC(N)[C]=O + CC(C)C[O], 4.354
hydroxymethyl: CC(C)COC(=O)C(N)CO, CC(C)C[O] + NC([C]=O)CO, 4.359
formyl: CC(C)COC(=O)C(N)C=O, CC(C)C[O] + NC([C]=O)C=O, 4.365
phenyl: CC(C)COC(=O)C(N)c1ccccc1, CC(C)C[O] + NC([C]=O)c1ccccc1, 4.369
fluoro: CC(C)COC(=O)C(N)F, CC(C)C[O] + NC(F)[C]=O, 4.369
acetyl: CC(=O)C(N)C(=O)OCC(C)C, CC(=O)C(N)[C]=O + CC(C)C[O], 4.376
carboxy: CC(C)COC(=O)C(N)C(=O)O, CC(C)C[O] + NC([C]=O)C(=O)O, 4.384
trifluoromethyl: CC(C)COC(=O)C(N)C(F)(F)F, CC(C)C[O] + NC([C]=O)C(F)(F)F, 4.390
mercapto: CC(C)COC(=O)C(N)S, CC(C)C[O] + NC(S)[C]=O, 4.393
methylthio: CSC(N)C(=O)OCC(C)C, CSC(N)[C]=O + CC(C)C[O], 4.398
acetoxy: CC(=O)OC(N)C(=O)OCC(C)C, CC(=O)OC(N)[C]=O + CC(C)C[O], 4.406
carbamoyl: CC(C)COC(=O)C(N)C(N)=O, CC(C)C[O] + NC(=O)C(N)[C]=O, 4.411
chloro: CC(C)COC(=O)C(N)Cl, CC(C)C[O] + NC(Cl)[C]=O, 4.416
cyano: CC(C)COC(=O)C(N)C#N, CC(C)C[O] + N#CC(N)[C]=O, 4.418
hydroxy: CC(C)COC(=O)C(N)O, CC(C)C[O] + NC(O)[C]=O, 4.425
acetamido: CC(=O)NC(N)C(=O)OCC(C)C, CC(=O)NC(N)[C]=O + CC(C)C[O], 4.428
bromo: CC(C)COC(=O)C(N)Br, CC(C)C[O] + NC(Br)[C]=O, 4.448
methylsulfonyl: CC(C)COC(=O)C(N)S(C)(=O)=O, CC(C)C[O] + CS(=O)(=O)C(N)[C]=O, 4.468
nitro: CC(C)COC(=O)C(N)[N+](=O)[O-], CC(C)C[O] + NC([C]=O)[N+](=O)[O-], 4.471

H: NCCF, NC[CH]F + [H], 4.334
allyl: C=CCC(N)CF, C=CCC(N)[CH]F + [H], 4.337
aminomethyl: NCC(N)CF, NCC(N)[CH]F + [H], 4.362
cyanomethyl: N#CCC(N)CF, N#CCC(N)[CH]F + [H], 4.367
2-oxopropyl: CC(=O)CC(N)CF, CC(=O)CC(N)[CH]F + [H], 4.383
ethynyl: C#CC(N)CF, C#CC(N)[CH]F + [H], 4.399

### Proton affinity

substituent: molecule, product, proton affinity (eV)
formyl: CC(=O)NC(C=O)NC(=O)c1ccccc1, CC(=O)NC(C=O)NC(=[OH+])c1ccccc1, 9.156
methylsulfonyl: CC(=O)NC(NC(=O)c1ccccc1)S(C)(=O)=O, CC(=O)NC(NC(=[OH+])c1ccccc1)S(C)(=O)=O, 9.280
nitro: CC(=O)NC(NC(=O)c1ccccc1)[N+](=O)[O-], CC(=O)NC(NC(=[OH+])c1ccccc1)[N+](=O)[O-], 9.302
trifluoromethyl: CC(=O)NC(NC(=O)c1ccccc1)C(F)(F)F, CC(=O)NC(NC(=[OH+])c1ccccc1)C(F)(F)F, 9.307
methoxycarbonyl: COC(=O)C(NC(C)=O)NC(=O)c1ccccc1, COC(=O)C(NC(C)=O)NC(=[OH+])c1ccccc1, 9.436
cyano: CC(=O)NC(C#N)NC(=O)c1ccccc1, CC(=O)NC(C#N)NC(=[OH+])c1ccccc1, 9.467
methoxy: COC(NC(C)=O)NC(=O)c1ccccc1, COC(NC(C)=O)NC(=[OH+])c1ccccc1, 9.508
fluoro: CC(=O)NC(F)NC(=O)c1ccccc1, CC(=O)NC(F)NC(=[OH+])c1ccccc1, 9.552
methyl: CC(=O)NC(C)NC(=O)c1ccccc1, CC(=O)NC(C)NC(=[OH+])c1ccccc1, 9.594
bromo: CC(=O)NC(Br)NC(=O)c1ccccc1, CC(=O)NC(Br)NC(=[OH+])c1ccccc1, 9.596
chloro: CC(=O)NC(Cl)NC(=O)c1ccccc1, CC(=O)NC(Cl)NC(=[OH+])c1ccccc1, 9.615
carboxy: CC(=O)NC(NC(=O)c1ccccc1)C(=O)O, CC(=O)NC(NC(=[OH+])c1ccccc1)C(=O)O, 9.667
hydroxy: CC(=O)NC(O)NC(=O)c1ccccc1, CC(=O)NC(O)NC(=[OH+])c1ccccc1, 9.712
acetoxy: CC(=O)NC(NC(=O)c1ccccc1)OC(C)=O, CC(=O)NC(NC(=[OH+])c1ccccc1)OC(C)=O, 9.726
hydroxymethyl: CC(=O)NC(CO)NC(=O)c1ccccc1, CC(=O)NC(CO)NC(=[OH+])c1ccccc1, 9.738
acetamido: CC(=O)NC(NC(C)=O)NC(=O)c1ccccc1, CC(=O)NC(NC(C)=O)NC(=[OH+])c1ccccc1, 9.754
mercapto: CC(=O)NC(S)NC(=O)c1ccccc1, CC(=O)NC(S)NC(=[OH+])c1ccccc1, 9.769
acetyl: CC(=O)NC(NC(=O)c1ccccc1)C(C)=O, CC(=O)NC(NC(=[OH+])c1ccccc1)C(C)=O, 9.782
carbamoyl: CC(=O)NC(NC(=O)c1ccccc1)C(N)=O, CC(=O)NC(NC(=[OH+])c1ccccc1)C(N)=O, 9.786
H: CC(=O)NCNC(=O)c1ccccc1, CC(=O)NCNC(=[OH+])c1ccccc1, 9.836
amino: CC(=O)NC(N)NC(=O)c1ccccc1, CC(=O)NC(N)NC(=[OH+])c1ccccc1, 9.842
methylthio: CSC(NC(C)=O)NC(=O)c1ccccc1, CSC(NC(C)=O)NC(=[OH+])c1ccccc1, 9.908
ethynyl: C#CC(NC(C)=O)NC(=O)c1ccccc1, C#CC(NC(C)=O)NC(=[OH+])c1ccccc1, 9.918
dimethylamino: CC(=O)NC(NC(=O)c1ccccc1)N(C)C, CC(=O)NC(NC(=[OH+])c1ccccc1)N(C)C, 9.947
vinyl: C=CC(NC(C)=O)NC(=O)c1ccccc1, C=CC(NC(C)=O)NC(=[OH+])c1ccccc1, 9.966
cyclopropyl: CC(=O)NC(NC(=O)c1ccccc1)C1CC1, CC(=O)NC(NC(=[OH+])c1ccccc1)C1CC1, 9.996
ethyl: CCC(NC(C)=O)NC(=O)c1ccccc1, CCC(NC(C)=O)NC(=[OH+])c1ccccc1, 10.022
isopropyl: CC(=O)NC(NC(=O)c1ccccc1)C(C)C, CC(=O)NC(NC(=[OH+])c1ccccc1)C(C)C, 10.041
aminomethyl: CC(=O)NC(CN)NC(=O)c1ccccc1, CC(=O)NC(CN)NC(=[OH+])c1ccccc1, 10.082
tert-butyl: CC(=O)NC(NC(=O)c1ccccc1)C(C)(C)C, CC(=O)NC(NC(=[OH+])c1ccccc1)C(C)(C)C, 10.112